Calculated conformers (isolated molecules, atoms numbered as in the SMILES, hydrogens last, from a machine-learned potential, ±0.4 kJ/mol)

**CC(=O)c1ccc2nc(CO)[nH]c2c1**

conformer: shape | ΔE (kJ/mol)
1: C1-C2-C4-C5 0°; N8-C9-C10-O11 180°; C9-C10-O11-H22 179° | 0.0
2: C1-C2-C4-C5 0°; N8-C9-C10-O11 -152°; C9-C10-O11-H22 76° | 0.2
3: C1-C2-C4-C5 0°; N8-C9-C10-O11 0°; C9-C10-O11-H22 0°; hydrogen bond O11-H···N8 2.08 Å | 0.3
4: C1-C2-C4-C5 -180°; N8-C9-C10-O11 180°; C9-C10-O11-H22 -179° | 2.6

**CC(=O)c1ccc2nc(F)[nH]c2c1**

1: C1-C2-C4-C5 0° | 0.0
2: C1-C2-C4-C5 -180° | 3.8